Electron affinities of radicals (computed, isolated molecules, 298.15 K, machine-learned potential, ±2 kJ/mol)

{"radical": "[CH2]C(=O)Oc1cnc(C(=O)OC)cn1", "anion": "[CH2-]C(=O)Oc1cnc(C(=O)OC)cn1", "electron_affinity_kj_per_mol": 263}